Relaxed molecules: calculated positions (Å); atoms in the order of the SMILES, hydrogens last

**O=P(O)(O)COc1ccccc1**

Bonds of each atom but hydrogen, with their lengths:
O1: P2 1.454
P2: O1 1.454, O3 1.589, O4 1.578, C5 1.806
O3: P2 1.589, H13 0.962
O4: P2 1.578, H14 0.965
C5: P2 1.806, O6 1.418, H15 1.091, H16 1.093
O6: C5 1.418, C7 1.370
C7: O6 1.370, C8 1.393, C12 1.389
C8: C7 1.393, C9 1.384, H17 1.081
C9: C8 1.384, C10 1.394, H18 1.081
C10: C9 1.394, C11 1.386, H19 1.079
C11: C10 1.386, C12 1.395, H20 1.080
C12: C7 1.389, C11 1.395, H21 1.079

atom  x (Å)   y (Å)   z (Å)
O1    0.674   4.248   -0.816
P2    -0.058  3.202   -0.121
O3    -1.631  3.230   -0.342
O4    0.148   3.202   1.444
C5    0.374   1.513   -0.593
O6    -0.232  0.651   0.356
C7    -0.038  -0.696  0.196
C8    -0.682  -1.512  1.124
C9    -0.539  -2.886  1.044
C10   0.242   -3.459  0.041
C11   0.875   -2.638  -0.879
C12   0.741   -1.251  -0.811
H13   -1.903  4.051   -0.763
H14   -0.200  2.400   1.853
H15   0.015   1.314   -1.604
H16   1.463   1.426   -0.574
H17   -1.287  -1.052  1.893
H18   -1.040  -3.515  1.766
H19   0.351   -4.531  -0.020
H20   1.482   -3.068  -1.662
H21   1.244   -0.631  -1.537

**C#CC[C@H](C=C)O/C=C\c1ccc(OC)cc1**

Bonds of each atom but hydrogen, with their lengths:
C1: C2 1.205, H18 1.061
C2: C1 1.205, C3 1.460
C3: C2 1.460, C4 1.530, H19 1.090, H20 1.090
C4: C3 1.530, C5 1.501, O7 1.419, H21 1.096
C5: C4 1.501, C6 1.331, H22 1.082
C6: C5 1.331, H23 1.080, H24 1.081
O7: C4 1.419, C8 1.363
C8: O7 1.363, C9 1.339, H25 1.082
C9: C8 1.339, C10 1.460, H26 1.082
C10: C9 1.460, C11 1.404, C17 1.397
C11: C10 1.404, C12 1.381, H27 1.083
C12: C11 1.381, C13 1.396, H28 1.081
C13: C12 1.396, O14 1.359, C16 1.392
O14: C13 1.359, C15 1.413
C15: O14 1.413, H29 1.085, H30 1.091, H31 1.092
C16: C13 1.392, C17 1.394, H32 1.078
C17: C10 1.397, C16 1.394, H33 1.078

C4 [C@H]: H21, C5, O7 anticlockwise seen from C3
C8=C9 Z: O7 and C10 on the same side

atom  x (Å)   y (Å)   z (Å)
C1    -5.344  -1.017  2.777
C2    -4.397  -0.754  2.079
C3    -3.232  -0.474  1.245
C4    -2.044  -1.369  1.602
C5    -1.569  -1.135  3.006
C6    -0.376  -0.634  3.318
O7    -1.043  -1.076  0.640
C8    -0.098  -2.046  0.488
C9    1.017   -1.888  -0.236
C10   1.495   -0.715  -0.962
C11   2.712   -0.813  -1.656
C12   3.233   0.252   -2.364
C13   2.547   1.467   -2.401
O14   3.134   2.458   -3.122
C15   2.459   3.699   -3.168
C16   1.339   1.593   -1.720
C17   0.823   0.509   -1.012
H18   -6.186  -1.236  3.384
H19   -2.929  0.567   1.361
H20   -3.480  -0.633  0.196
H21   -2.354  -2.414  1.489
H22   -2.283  -1.385  3.780
H23   -0.100  -0.471  4.349
H24   0.346   -0.379  2.555
H25   -0.311  -2.982  0.988
H26   1.649   -2.765  -0.282
H27   3.254   -1.750  -1.636
H28   4.169   0.168   -2.898
H29   3.072   4.352   -3.781
H30   2.352   4.128   -2.171
H31   1.473   3.595   -3.625
H32   0.788   2.520   -1.733
H33   -0.116  0.624   -0.495